Proton affinities of C#CCOC(=O)OCC1CO1 (calculated, isolated molecules, 298.15 K, ±2 kJ/mol):

ion formed	atom	proton affinity (kJ/mol)
C#CCOC(=[OH+])OCC1CO1	O	863
C#CC[OH+]C(=O)OCC1CO1	O	749